**Conformers, calculated (isolated molecules, atoms numbered as in the SMILES, hydrogens last, ±0.1 kcal/mol)**

C[Si](C)(C)[C@H]1[C@@H](CN)Oc2nc(F)ccc2CC[C@]1(Br)S(N)(=O)=O

conformer	shape	energy above the lowest (kcal/mol)
1	C1-Si2-C5-C6 36°; C5-C6-C7-N8 174°; C6-C7-N8-H38 -68°; C18-C19-S21-N22 164°; C19-S21-N22-H46 -94°	0.00
2	C1-Si2-C5-C6 22°; C5-C6-C7-N8 -162°; C6-C7-N8-H38 -174°; C18-C19-S21-N22 -80°; C19-S21-N22-H46 -106°	1.36
3	C1-Si2-C5-C6 38°; C5-C6-C7-N8 -68°; C6-C7-N8-H38 67°; C18-C19-S21-N22 54°; C19-S21-N22-H46 -137°	2.58
4	C1-Si2-C5-C6 128°; C5-C6-C7-N8 89°; C6-C7-N8-H38 71°; C18-C19-S21-N22 49°; C19-S21-N22-H46 101°	2.99
5	C1-Si2-C5-C6 39°; C5-C6-C7-N8 -156°; C6-C7-N8-H38 -56°; C18-C19-S21-N22 59°; C19-S21-N22-H46 -128°	4.58

C[Si](C)(C)[C@H]1[C@@H](CN)Oc2nc(F)ccc2CC[C@@]1(Br)S(N)(=O)=O

conformer	shape	energy above the lowest (kcal/mol)
1	C1-Si2-C5-C6 155°; C5-C6-C7-N8 177°; C6-C7-N8-H38 -58°; C18-C19-S21-N22 -63°; C19-S21-N22-H46 133°	0.00
2	C1-Si2-C5-C6 -58°; C5-C6-C7-N8 -161°; C6-C7-N8-H38 -176°; C18-C19-S21-N22 -58°; C19-S21-N22-H46 -101°	0.48
3	C1-Si2-C5-C6 -81°; C5-C6-C7-N8 177°; C6-C7-N8-H38 -57°; C18-C19-S21-N22 178°; C19-S21-N22-H46 113°	0.74
4	C1-Si2-C5-C6 158°; C5-C6-C7-N8 -179°; C6-C7-N8-H38 -53°; C18-C19-S21-N22 -55°; C19-S21-N22-H46 -101°	2.06
5	C1-Si2-C5-C6 160°; C5-C6-C7-N8 -171°; C6-C7-N8-H38 -55°; C18-C19-S21-N22 -167°; C19-S21-N22-H46 99°	2.86

CP(C)/N=C/C=C/C(=O)O

conformer	shape	energy above the lowest (kcal/mol)
1	C1-P2-N4-C5 -132°; N4-C5-C6-C7 180°; C6-C7-C8-O9 0°; C7-C8-O10-H20 180°	0.00
2	C1-P2-N4-C5 -131°; N4-C5-C6-C7 -180°; C6-C7-C8-O9 180°; C7-C8-O10-H20 180°	0.11
3	C1-P2-N4-C5 -130°; N4-C5-C6-C7 -1°; C6-C7-C8-O9 0°; C7-C8-O10-H20 180°	1.88
4	C1-P2-N4-C5 -129°; N4-C5-C6-C7 0°; C6-C7-C8-O9 180°; C7-C8-O10-H20 180°	2.24
5	C1-P2-N4-C5 -131°; N4-C5-C6-C7 -180°; C6-C7-C8-O9 0°; C7-C8-O10-H20 0°	5.63